## Calculated interaction energies (isolated molecules, molecules kept rigid in the shapes that they have in contact, zero with the same shapes far apart, from a machine-learned potential, ±0.4 kJ/mol)

### c1ccsc1 and FF, S···F

distance (Å): energy (kJ/mol)
- 3.14: -3
- 3.34: -5
- 3.54: -6
- 3.74: -6
- 3.94: -5
- 4.24: -4
- 4.54: -3
- 5.04: -1
- 5.54: -1
- 6.54: 0
- 7.54: 0
- 9.54: 0

### c1ccoc1 and CC#N, C···C

- 2.94: -7
- 3.14: -14
- 3.34: -15
- 3.54: -14
- 3.74: -13
- 4.04: -10
- 4.34: -8
- 4.84: -5
- 5.34: -3
- 6.34: -1
- 7.34: -1
- 9.34: 0